**Bond lengths and angles of CC(=O)NC/C=C/c1cccc(Br)c1 (computed, gas phase, atoms numbered as in the SMILES, hydrogens last)**

| bond | length (Å) |
| --- | --- |
| C1-C2 | 1.508 |
| C2=O3 | 1.219 |
| C2-N4 | 1.361 |
| N4-C5 | 1.453 |
| C5-C6 | 1.497 |
| C6=C7 | 1.336 |
| C7-C8 | 1.468 |
| C8:C9 | 1.399 |
| C9:C10 | 1.386 |
| C10:C11 | 1.393 |
| C11:C12 | 1.386 |
| C12-Br13 | 1.890 |
| C12:C14 | 1.388 |
| C14:C8 | 1.397 |

| angle | value (degrees) |
| --- | --- |
| C1-C2-O3 | 122.2 |
| C1-C2-N4 | 115.8 |
| O3-C2-N4 | 122.0 |
| C2-N4-C5 | 120.6 |
| N4-C5-C6 | 112.1 |
| C5-C6-C7 | 123.5 |
| C6-C7-C8 | 126.0 |
| C7-C8-C9 | 122.8 |
| C7-C8-C14 | 118.6 |
| C9-C8-C14 | 118.7 |
| C8-C9-C10 | 120.6 |
| C9-C10-C11 | 120.8 |
| C10-C11-C12 | 118.4 |
| C11-C12-Br13 | 119.3 |